# Bond lengths and angles of O=P(O)(O)O/C=C\C(F)F, computed (isolated molecules, atoms numbered as in the SMILES, hydrogens last)

bond: length (Å)
O1=P2: 1.453
P2-O3: 1.572
P2-O4: 1.571
P2-O5: 1.588
O5-C6: 1.380
C6=C7: 1.327
C7-C8: 1.484
C8-F9: 1.361
C8-F10: 1.362

angle: value (degrees)
O1-P2-O3: 116.5
O1-P2-O4: 116.9
O1-P2-O5: 115.3
O3-P2-O4: 102.6
O3-P2-O5: 101.7
O4-P2-O5: 101.6
P2-O5-C6: 119.4
O5-C6-C7: 120.8
C6-C7-C8: 123.7
C7-C8-F9: 109.7
C7-C8-F10: 109.9
F9-C8-F10: 106.4